## Conformers, calculated (isolated molecules, atoms numbered as in the SMILES, hydrogens last, from a machine-learned potential, ±0.4 kJ/mol)

### c1cc(-c2ccco2)cc(-c2cccs2)c1

conformer: shape | energy above the lowest (kJ/mol)
- 1: C2-C3-C4-C5 1°; C9-C10-C11-C12 27° | 0.00
- 2: C2-C3-C4-C5 178°; C9-C10-C11-C12 151° | 0.04
- 3: C2-C3-C4-C5 172°; C9-C10-C11-C12 -29° | 0.48
- 4: C2-C3-C4-C5 179°; C9-C10-C11-C12 1° | 1.90

### NCc1ccc(C(N)=O)c(C(N)=O)c1

- 1: H15-N1-C2-C3 68°; N1-C2-C3-C4 -131°; C5-C6-C7-N8 -148°; C6-C7-N8-H21 -8°; C6-C10-C11-N12 128°; hydrogen bond N8-H···O13 1.84 Å | 0.00
- 2: H15-N1-C2-C3 -175°; N1-C2-C3-C4 43°; C5-C6-C7-N8 54°; C6-C7-N8-H21 179°; C6-C10-C11-N12 -33°; hydrogen bond N12-H···O9 1.85 Å | 0.42
- 3: H15-N1-C2-C3 60°; N1-C2-C3-C4 95°; C5-C6-C7-N8 55°; C6-C7-N8-H21 179°; C6-C10-C11-N12 -33°; hydrogen bond N12-H···O9 1.86 Å | 2.11
- 4: H15-N1-C2-C3 57°; N1-C2-C3-C4 -93°; C5-C6-C7-N8 55°; C6-C7-N8-H21 179°; C6-C10-C11-N12 -35°; hydrogen bond N12-H···O9 1.86 Å | 2.14
- 5: H15-N1-C2-C3 -174°; N1-C2-C3-C4 40°; C5-C6-C7-N8 -151°; C6-C7-N8-H21 179°; C6-C10-C11-N12 125°; hydrogen bond N8-H···O13 1.86 Å | 2.19

### COC(=O)[C@@]12C[C@@H](CN)O[C@@H]1C[C@H](C[C@H](O)C#N)CN2

- 1: C1-O2-C3-O4 -3°; O2-C3-C5-C6 -75°; C6-C7-C8-N9 55°; C7-C8-N9-H29 176°; C12-C13-C14-C15 56° | 0.00
- 2: C1-O2-C3-O4 0°; O2-C3-C5-C6 178°; C6-C7-C8-N9 175°; C7-C8-N9-H29 61°; C12-C13-C14-C15 178°; C3 on C5 equatorial; C6 on C5 axial; O10 on C11 equatorial; C14 on C13 equatorial | 3.45
- 3: C1-O2-C3-O4 2°; O2-C3-C5-C6 -22°; C6-C7-C8-N9 -68°; C7-C8-N9-H29 -75°; C12-C13-C14-C15 62°; C3 on C5 equatorial; C6 on C5 axial; O10 on C11 equatorial; C14 on C13 equatorial; hydrogen bond N20-H···O4 2.17 Å | 4.64
- 4: C1-O2-C3-O4 0°; O2-C3-C5-C6 96°; C6-C7-C8-N9 58°; C7-C8-N9-H29 -69°; C12-C13-C14-C15 71° | 6.46
- 5: C1-O2-C3-O4 -3°; O2-C3-C5-C6 109°; C6-C7-C8-N9 -68°; C7-C8-N9-H29 -59°; C12-C13-C14-C15 178° | 9.60

### COC(=O)[C@@]12C[C@@H](CN)O[C@H]1C[C@@H](C[C@@H](O)C#N)CN2

- 1: C1-O2-C3-O4 5°; O2-C3-C5-C6 69°; C6-C7-C8-N9 53°; C7-C8-N9-H29 64°; C12-C13-C14-C15 -58°; C3 on C5 axial; C6 on C5 equatorial; O10 on C11 equatorial; C14 on C13 equatorial | 0.00
- 2: C1-O2-C3-O4 4°; O2-C3-C5-C6 70°; C6-C7-C8-N9 53°; C7-C8-N9-H29 64°; C12-C13-C14-C15 -170°; C3 on C5 axial; C6 on C5 equatorial; O10 on C11 equatorial; C14 on C13 equatorial | 5.33
- 3: C1-O2-C3-O4 0°; O2-C3-C5-C6 32°; C6-C7-C8-N9 174°; C7-C8-N9-H29 -54°; C12-C13-C14-C15 79°; C3 on C5 axial; C6 on C5 equatorial; O10 on C11 equatorial; C14 on C13 equatorial; hydrogen bond O16-H···O4 1.94 Å | 11.28
- 4: C1-O2-C3-O4 -1°; O2-C3-C5-C6 -74°; C6-C7-C8-N9 175°; C7-C8-N9-H29 63°; C12-C13-C14-C15 -173°; C3 on C5 axial; C6 on C5 equatorial; O10 on C11 equatorial; C14 on C13 equatorial | 11.58
- 5: C1-O2-C3-O4 0°; O2-C3-C5-C6 76°; C6-C7-C8-N9 173°; C7-C8-N9-H29 61°; C12-C13-C14-C15 -176°; C3 on C5 axial; C6 on C5 equatorial; O10 on C11 equatorial; C14 on C13 equatorial | 13.15